## Geometry and vibrations of CO[C@@H]1CC[C@@H]2CCCC[C@H]2N1, C10H19NO, computed (isolated molecules, Å, at the energy minimum)

Frequencies (harmonic, cm-1): 68, 97, 123, 180, 212, 233, 295, 305, 329, 364, 390, 419, 441, 471, 513, 554, 567, 707, 755, 792, 847, 857, 871, 881, 913, 933, 936, 1002, 1012, 1032, 1064, 1073, 1089, 1116, 1124, 1132, 1157, 1177, 1184, 1192, 1207, 1209, 1233, 1274, 1276, 1289, 1319, 1330, 1346, 1367, 1371, 1376, 1382, 1384, 1390, 1394, 1410, 1427, 1476, 1480, 1486, 1492, 1494, 1498, 1500, 1506, 1508, 1521, 2936, 2986, 2995, 3008, 3013, 3017, 3020, 3024, 3033, 3041, 3055, 3063, 3065, 3075, 3079, 3081, 3109, 3134, 3533
Zero-point energy: 751.4 kJ/mol
Entropy at 298.15 K (vibrations below 60 cm^-1 counted as 60): 428.6 J/(mol K)
Rotational constants (GHz): 1.633, 0.666, 0.554

31
C10H19NO
H 2.1529 0.6218 2.2579
C -1.3059 -0.9225 1.2367
H -0.0034 1.4470 1.3293
H 0.0849 0.0136 3.4664
H -2.0366 -0.1013 -1.1048
H -0.0140 -1.3690 -3.9989
H -0.0515 2.8608 -0.8515
C 1.3920 1.3568 -0.2946
C 0.4869 2.0349 -1.3183
H 1.2329 -1.3115 3.5586
H -2.0255 -1.6004 0.7687
C 1.4404 -0.0688 1.8016
H -1.8800 -0.1397 1.7400
C -0.5399 1.0589 -1.8614
C 0.5727 0.6794 0.7971
C -0.4398 -0.2741 0.1705
H -1.2670 1.5670 -2.5046
H 1.0684 2.4312 -2.1497
H -1.4414 -0.3203 -3.8640
N -1.2713 0.4693 -0.7709
C -0.6369 -0.8115 -3.3053
H -1.0835 -1.5145 -2.5952
O 0.1892 0.1300 -2.6667
H 0.1300 -1.0662 -0.3420
H 2.0720 2.0876 0.1479
H 2.0060 0.6053 -0.7964
H -1.0746 -2.1172 3.0203
C -0.4457 -1.6741 2.2471
H 2.0290 -0.8223 1.2676
C 0.5955 -0.7508 2.8732
H 0.0641 -2.4994 1.7415